# Computed reaction thermochemistry (isolated molecules, 298.15 K, ±2 to 4 kJ/mol)

{"reaction": "O=Cc1cnon1 + O ⇌ OC(O)c1cnon1", "reaction_enthalpy_kj_per_mol": -26, "delta_g_kj_per_mol": 21}
{"reaction": "O=Cc1cnon1 + OO ⇌ O=C(O)c1cnon1 + O", "reaction_enthalpy_kj_per_mol": -358, "delta_g_kj_per_mol": -353}
{"reaction": "CC(O)(O)CN + C ⇌ CC + NCC(O)O", "reaction_enthalpy_kj_per_mol": 36, "delta_g_kj_per_mol": 31}
{"reaction": "CC(O)(O)CN + C ⇌ CC(C)(O)O + CN", "reaction_enthalpy_kj_per_mol": 33, "delta_g_kj_per_mol": 25}
{"reaction": "CC(=O)C1(C)c2nc3nnsc3nc2CC1NO + C ⇌ CC1(C)c2nc3nnsc3nc2CC1NO + CC=O", "reaction_enthalpy_kj_per_mol": 38, "delta_g_kj_per_mol": 28}
{"reaction": "CC(=O)C1(C)c2nc3nnsc3nc2CC1NO + CO ⇌ COC(C)(O)C1(C)c2nc3nnsc3nc2CC1NO", "reaction_enthalpy_kj_per_mol": -35, "delta_g_kj_per_mol": 25}